## Bond strengths of NC(=O)C=Cc1cccc(-c2cccs2)c1, computed (isolated molecules, 298.15 K, ±0.6 kcal/mol)

bond: radicals formed; bond dissociation enthalpy (kcal/mol)
C-N: [NH2] + O=[C]C=Cc1cccc(-c2cccs2)c1; 97.8
C-C: N[C]=O + [CH]=Cc1cccc(-c2cccs2)c1; 100.3
C-C: [CH]=CC(N)=O + [c]1cccc(-c2cccs2)c1; 117.4
C-C: NC(=O)C=Cc1c[c]ccc1 + [c]1cccs1; 123.6
N-H: [NH]C(=O)C=Cc1cccc(-c2cccs2)c1 + [H]; 111.2
C-H: NC(=O)[C]=Cc1cccc(-c2cccs2)c1 + [H]; 110.1
C-H: NC(=O)C=[C]c1cccc(-c2cccs2)c1 + [H]; 103.7
C-H: NC(=O)C=Cc1[c]ccc(-c2cccs2)c1 + [H]; 112.5
C-H: NC(=O)C=Cc1c[c]cc(-c2cccs2)c1 + [H]; 112.9
C-H: NC(=O)C=Cc1cc[c]c(-c2cccs2)c1 + [H]; 112.9
C-H: NC(=O)C=Cc1cccc(-c2[c]ccs2)c1 + [H]; 115.0
C-H: NC(=O)C=Cc1cccc(-c2c[c]cs2)c1 + [H]; 115.4
C-H: NC(=O)C=Cc1cccc(-c2cc[c]s2)c1 + [H]; 117.7
C-H: NC(=O)C=Cc1[c]c(-c2cccs2)ccc1 + [H]; 111.9